Bond lengths and angles (computed, gas phase, atoms numbered as in the SMILES, hydrogens last)

C[S@@](=O)[C@@H](CO)Cc1ccco1

{"bond": "C1-S2", "length_angstrom": 1.792}
{"bond": "S2=O3", "length_angstrom": 1.494}
{"bond": "S2-C4", "length_angstrom": 1.818}
{"bond": "C4-C5", "length_angstrom": 1.535}
{"bond": "C5-O6", "length_angstrom": 1.408}
{"bond": "C4-C7", "length_angstrom": 1.530}
{"bond": "C7-C8", "length_angstrom": 1.484}
{"bond": "C8:C9", "length_angstrom": 1.355}
{"bond": "C9:C10", "length_angstrom": 1.433}
{"bond": "C10:C11", "length_angstrom": 1.353}
{"bond": "C11:O12", "length_angstrom": 1.362}
{"bond": "O12:C8", "length_angstrom": 1.367}
{"bond": "C1-H13", "length_angstrom": 1.087}
{"bond": "C1-H14", "length_angstrom": 1.089}
{"bond": "C1-H15", "length_angstrom": 1.087}
{"bond": "C4-H16", "length_angstrom": 1.094}
{"bond": "C5-H17", "length_angstrom": 1.096}
{"bond": "C5-H18", "length_angstrom": 1.089}
{"bond": "O6-H19", "length_angstrom": 0.968}
{"bond": "C7-H20", "length_angstrom": 1.088}
{"bond": "C7-H21", "length_angstrom": 1.090}
{"bond": "C9-H22", "length_angstrom": 1.075}
{"bond": "C10-H23", "length_angstrom": 1.075}
{"bond": "C11-H24", "length_angstrom": 1.074}

{"angle": "C1-S2-O3", "value_degrees": 106.4}
{"angle": "C1-S2-C4", "value_degrees": 100.3}
{"angle": "O3-S2-C4", "value_degrees": 106.1}
{"angle": "S2-C4-C5", "value_degrees": 105.2}
{"angle": "S2-C4-C7", "value_degrees": 114.0}
{"angle": "C5-C4-C7", "value_degrees": 112.0}
{"angle": "C4-C5-O6", "value_degrees": 112.5}
{"angle": "C4-C7-C8", "value_degrees": 111.5}
{"angle": "C7-C8-C9", "value_degrees": 133.7}
{"angle": "C7-C8-O12", "value_degrees": 116.1}
{"angle": "C9-C8-O12", "value_degrees": 110.1}
{"angle": "C8-C9-C10", "value_degrees": 106.4}
{"angle": "C9-C10-C11", "value_degrees": 106.1}
{"angle": "C10-C11-O12", "value_degrees": 110.6}

C[S@@](=O)[C@H](CO)Cc1ccco1

{"bond": "C1-S2", "length_angstrom": 1.792}
{"bond": "S2=O3", "length_angstrom": 1.494}
{"bond": "S2-C4", "length_angstrom": 1.834}
{"bond": "C4-C5", "length_angstrom": 1.528}
{"bond": "C5-O6", "length_angstrom": 1.403}
{"bond": "C4-C7", "length_angstrom": 1.530}
{"bond": "C7-C8", "length_angstrom": 1.484}
{"bond": "C8:C9", "length_angstrom": 1.357}
{"bond": "C9:C10", "length_angstrom": 1.433}
{"bond": "C10:C11", "length_angstrom": 1.354}
{"bond": "C11:O12", "length_angstrom": 1.362}
{"bond": "O12:C8", "length_angstrom": 1.364}
{"bond": "C1-H13", "length_angstrom": 1.088}
{"bond": "C1-H14", "length_angstrom": 1.087}
{"bond": "C1-H15", "length_angstrom": 1.088}
{"bond": "C4-H16", "length_angstrom": 1.091}
{"bond": "C5-H17", "length_angstrom": 1.091}
{"bond": "C5-H18", "length_angstrom": 1.097}
{"bond": "O6-H19", "length_angstrom": 0.969}
{"bond": "C7-H20", "length_angstrom": 1.092}
{"bond": "C7-H21", "length_angstrom": 1.091}
{"bond": "C9-H22", "length_angstrom": 1.076}
{"bond": "C10-H23", "length_angstrom": 1.075}
{"bond": "C11-H24", "length_angstrom": 1.074}

{"angle": "C1-S2-O3", "value_degrees": 105.7}
{"angle": "C1-S2-C4", "value_degrees": 98.4}
{"angle": "O3-S2-C4", "value_degrees": 107.0}
{"angle": "S2-C4-C5", "value_degrees": 107.5}
{"angle": "S2-C4-C7", "value_degrees": 109.4}
{"angle": "C5-C4-C7", "value_degrees": 111.3}
{"angle": "C4-C5-O6", "value_degrees": 112.6}
{"angle": "C4-C7-C8", "value_degrees": 113.5}
{"angle": "C7-C8-C9", "value_degrees": 133.8}
{"angle": "C7-C8-O12", "value_degrees": 116.1}
{"angle": "C9-C8-O12", "value_degrees": 110.0}
{"angle": "C8-C9-C10", "value_degrees": 106.5}
{"angle": "C9-C10-C11", "value_degrees": 106.0}
{"angle": "C10-C11-O12", "value_degrees": 110.5}

C[S@@](=O)C[C@H](CO)C(F)(F)F

{"bond": "C1-S2", "length_angstrom": 1.794}
{"bond": "S2=O3", "length_angstrom": 1.492}
{"bond": "S2-C4", "length_angstrom": 1.809}
{"bond": "C4-C5", "length_angstrom": 1.528}
{"bond": "C5-C6", "length_angstrom": 1.536}
{"bond": "C6-O7", "length_angstrom": 1.404}
{"bond": "C5-C8", "length_angstrom": 1.515}
{"bond": "C8-F9", "length_angstrom": 1.341}
{"bond": "C8-F10", "length_angstrom": 1.335}
{"bond": "C8-F11", "length_angstrom": 1.340}
{"bond": "C1-H12", "length_angstrom": 1.087}
{"bond": "C1-H13", "length_angstrom": 1.089}
{"bond": "C1-H14", "length_angstrom": 1.088}
{"bond": "C4-H15", "length_angstrom": 1.091}
{"bond": "C4-H16", "length_angstrom": 1.092}
{"bond": "C5-H17", "length_angstrom": 1.091}
{"bond": "C6-H18", "length_angstrom": 1.093}
{"bond": "C6-H19", "length_angstrom": 1.088}
{"bond": "O7-H20", "length_angstrom": 0.974}

{"angle": "C1-S2-O3", "value_degrees": 106.7}
{"angle": "C1-S2-C4", "value_degrees": 98.9}
{"angle": "O3-S2-C4", "value_degrees": 108.6}
{"angle": "S2-C4-C5", "value_degrees": 119.4}
{"angle": "C4-C5-C6", "value_degrees": 114.6}
{"angle": "C4-C5-C8", "value_degrees": 108.0}
{"angle": "C6-C5-C8", "value_degrees": 110.2}
{"angle": "C5-C6-O7", "value_degrees": 111.9}
{"angle": "C5-C8-F9", "value_degrees": 111.8}
{"angle": "C5-C8-F10", "value_degrees": 111.7}
{"angle": "C5-C8-F11", "value_degrees": 111.8}
{"angle": "F9-C8-F10", "value_degrees": 106.9}
{"angle": "F9-C8-F11", "value_degrees": 107.0}
{"angle": "F10-C8-F11", "value_degrees": 107.3}